# Heats of reaction, calculated (gas phase, 298.15 K, from a machine-learned potential, ±3 kJ/mol)

reaction: type, ΔH (kJ/mol), Gibbs energy of reaction (kJ/mol), log10 K
Nc1ccc(Br)[nH]1 + O[N+](=O)[O-] = Nc1[nH]c(Br)cc1[N+](=O)[O-] + O: nitration of the aromatic ring with nitric acid, -145, -135, 23.6
Nc1ccc(Br)[nH]1 + ClCl = Nc1cc(Cl)c(Br)[nH]1 + Cl: chlorination of the aromatic ring, -112, -111, 19.4
Nc1ccc(Br)[nH]1 + Cl = Nc1ccc(Cl)[nH]1 + Br: exchange of bromine for chlorine, 5, 5, -0.9
Nc1ccc(Br)[nH]1 + O[N+](=O)[O-] = Nc1cc([N+](=O)[O-])c(Br)[nH]1 + O: nitration of the aromatic ring with nitric acid, -118, -111, 19.4
Nc1ccc(Br)[nH]1 + ClCl = Nc1[nH]c(Br)cc1Cl + Cl: chlorination of the aromatic ring, -117, -115, 20.2
Nc1ccc(O)[nH]1 + ClCl = Nc1[nH]c(O)cc1Cl + Cl: chlorination of the aromatic ring, -119, -118, 20.7
Nc1ccc(O)[nH]1 + O[N+](=O)[O-] = Nc1[nH]c(O)cc1[N+](=O)[O-] + O: nitration of the aromatic ring with nitric acid, -151, -142, 24.8
Nc1ccc(O)[nH]1 + ClCl = Nc1cc(Cl)c(O)[nH]1 + Cl: chlorination of the aromatic ring, -119, -117, 20.5
Nc1ccc(O)[nH]1 + O[N+](=O)[O-] = Nc1cc([N+](=O)[O-])c(O)[nH]1 + O: nitration of the aromatic ring with nitric acid, -164, -154, 27.0
O=Cc1ccc(F)[nH]1 + CN = CN=Cc1ccc(F)[nH]1 + O: imine formation with methylamine, -20, -15, 2.6
O=Cc1ccc(F)[nH]1 + O[N+](=O)[O-] = O=Cc1[nH]c(F)cc1[N+](=O)[O-] + O: nitration of the aromatic ring with nitric acid, -109, -103, 18.1
O=Cc1ccc(F)[nH]1 + ClCl = O=Cc1cc(Cl)c(F)[nH]1 + Cl: chlorination of the aromatic ring, -102, -101, 17.6
O=Cc1ccc(F)[nH]1 + NO = ON=Cc1ccc(F)[nH]1 + O: oxime formation, -50, -43, 7.6
O=Cc1ccc(F)[nH]1 + ClCl = O=Cc1[nH]c(F)cc1Cl + Cl: chlorination of the aromatic ring, -109, -107, 18.8
O=Cc1ccc(F)[nH]1 + O = OC(O)c1ccc(F)[nH]1: hydration of the carbonyl group, 0, 46, -8.0
O=Cc1ccc(F)[nH]1 + C = C=O + Cc1ccc(F)[nH]1: exchange of groups with methane, 71, 63, -11.0
O=Cc1ccc(F)[nH]1 + OO = O=C(O)c1ccc(F)[nH]1 + O: oxidation of the C(=O)-H group with hydrogen peroxide, -360, -354, 62.0